**Enthalpies of homolysis (computed, isolated molecules, 298.15 K, some bonds left out, ±0.5 kcal/mol)**

**O=C(C=CO)Cc1ccc(Cl)cc1**

bond	radicals formed	enthalpy of homolysis (kcal/mol)
C-C	O=[C]C=CO + [CH2]c1ccc(Cl)cc1	75.3
C-H	O=C([CH]c1ccc(Cl)cc1)C=CO + [H]	82.5
O-H	[O]C=CC(=O)Cc1ccc(Cl)cc1 + [H]	94.5
C-C	[CH2]C(=O)C=CO + Clc1cc[c]cc1	97.0
C-Cl	O=C(C=CO)Cc1cc[c]cc1 + [Cl]	97.0
C-C	O=[C]Cc1ccc(Cl)cc1 + [CH]=CO	108.0
C-H	O=C(C=CO)Cc1[c]cc(Cl)cc1 + [H]	113.3
C-H	O=C(C=CO)Cc1c[c]c(Cl)cc1 + [H]	114.5
C-H	O=C([C]=CO)Cc1ccc(Cl)cc1 + [H]	116.5
C-O	[CH]=CC(=O)Cc1ccc(Cl)cc1 + [OH]	119.3

**O=C(C=CO)Cc1ccco1**

bond	radicals formed	enthalpy of homolysis (kcal/mol)
C-C	O=[C]C=CO + [CH2]c1ccco1	72.2
C-H	O=C([CH]c1ccco1)C=CO + [H]	80.7
O-H	[O]C=CC(=O)Cc1ccco1 + [H]	94.4
C-C	[CH2]C(=O)C=CO + [c]1ccco1	105.3
C-C	O=[C]Cc1ccco1 + [CH]=CO	108.7
C-H	O=C([C]=CO)Cc1ccco1 + [H]	116.5
C-H	O=C(C=CO)Cc1[c]cco1 + [H]	120.0
C-H	O=C(C=CO)Cc1c[c]co1 + [H]	120.0
C-O	[CH]=CC(=O)Cc1ccco1 + [OH]	120.0
C-H	O=C(C=CO)Cc1cc[c]o1 + [H]	120.0

**O=C(O)CC(=O)C=CO**

bond	radicals formed	enthalpy of homolysis (kcal/mol)
C-C	[CH2]C(=O)O + O=[C]C=CO	82.1
C-C	O=[C]O + [CH2]C(=O)C=CO	84.4
C-H	O=C(O)[CH]C(=O)C=CO + [H]	90.6
O-H	[O]C=CC(=O)CC(=O)O + [H]	93.9
C-C	O=[C]CC(=O)O + [CH]=CO	108.5
C-O	O=[C]CC(=O)C=CO + [OH]	109.3
O-H	[O]C(=O)CC(=O)C=CO + [H]	110.4
C-H	O=C(O)CC(=O)[C]=CO + [H]	117.3
C-O	[CH]=CC(=O)CC(=O)O + [OH]	119.7

**O=C(O)CC(O)=CC(=O)CCCO**

bond	radicals formed	enthalpy of homolysis (kcal/mol)
C-C	O=[C]O + [CH2]C(O)=CC(=O)CCCO	78.5
C-C	[CH2]C(=O)C=C(O)CC(=O)O + [CH2]CO	84.6
C-H	O=C(O)[CH]C(O)=CC(=O)CCCO + [H]	86.2
C-C	[CH2]CC(=O)C=C(O)CC(=O)O + [CH2]O	87.2
C-C	O=[C]C=C(O)CC(=O)O + [CH2]CCO	89.6
C-H	O=C([CH]CCO)C=C(O)CC(=O)O + [H]	91.6
C-H	O=C(O)CC(O)=CC(=O)CC[CH]O + [H]	93.7
C-O	[CH2]CCC(=O)C=C(O)CC(=O)O + [OH]	95.0
O-H	[O]C(=CC(=O)CCCO)CC(=O)O + [H]	95.3
C-H	O=C(O)CC(O)=CC(=O)C[CH]CO + [H]	98.2
O-H	[O]CCCC(=O)C=C(O)CC(=O)O + [H]	104.5
C-C	[CH]=C(O)CC(=O)O + O=[C]CCCO	108.7
C-O	O=[C]CC(O)=CC(=O)CCCO + [OH]	108.8
O-H	[O]C(=O)CC(O)=CC(=O)CCCO + [H]	109.8
C-H	O=C(O)CC(O)=[C]C(=O)CCCO + [H]	116.4
C-O	O=C(O)C[C]=CC(=O)CCCO + [OH]	117.9

**O=C(O)CC(O)=CC(=O)COc1ccccc1**

bond	radicals formed	enthalpy of homolysis (kcal/mol)
C-O	[CH2]C(=O)C=C(O)CC(=O)O + [O]c1ccccc1	59.7
C-C	O=[C]O + [CH2]C(O)=CC(=O)COc1ccccc1	78.7
C-C	O=[C]C=C(O)CC(=O)O + [CH2]Oc1ccccc1	85.4
C-H	O=C(O)[CH]C(O)=CC(=O)COc1ccccc1 + [H]	86.4
C-H	O=C([CH]Oc1ccccc1)C=C(O)CC(=O)O + [H]	86.6
O-H	[O]C(=CC(=O)COc1ccccc1)CC(=O)O + [H]	92.6
C-O	[O]CC(=O)C=C(O)CC(=O)O + [c]1ccccc1	102.1
C-O	O=[C]CC(O)=CC(=O)COc1ccccc1 + [OH]	108.8
O-H	[O]C(=O)CC(O)=CC(=O)COc1ccccc1 + [H]	110.0
C-C	[CH]=C(O)CC(=O)O + O=[C]COc1ccccc1	110.4
C-H	O=C(O)CC(O)=CC(=O)COc1[c]cccc1 + [H]	112.7
C-H	O=C(O)CC(O)=CC(=O)COc1c[c]ccc1 + [H]	112.8
C-H	O=C(O)CC(O)=CC(=O)COc1cc[c]cc1 + [H]	113.5
C-H	O=C(O)CC(O)=[C]C(=O)COc1ccccc1 + [H]	115.9
C-O	O=C(O)C[C]=CC(=O)COc1ccccc1 + [OH]	120.5

**O=CC(O)=CC(=O)Cc1ccc([N+](=O)[O-])cc1**

bond	radicals formed	enthalpy of homolysis (kcal/mol)
C-C	O=[C]C=C(O)C=O + [CH2]c1ccc([N+](=O)[O-])cc1	73.2
C-H	O=CC(O)=CC(=O)[CH]c1ccc([N+](=O)[O-])cc1 + [H]	83.0
C-H	O=[C]C(O)=CC(=O)Cc1ccc([N+](=O)[O-])cc1 + [H]	93.0
O-H	[O]C(C=O)=CC(=O)Cc1ccc([N+](=O)[O-])cc1 + [H]	95.9
C-C	[CH2]C(=O)C=C(O)C=O + O=[N+]([O-])c1cc[c]cc1	96.4
C-C	[CH]=C(O)C=O + O=[C]Cc1ccc([N+](=O)[O-])cc1	103.2
C-H	O=CC(O)=CC(=O)Cc1[c]cc([N+](=O)[O-])cc1 + [H]	113.6
C-H	O=CC(O)=CC(=O)Cc1c[c]c([N+](=O)[O-])cc1 + [H]	115.6
C-H	O=CC(O)=[C]C(=O)Cc1ccc([N+](=O)[O-])cc1 + [H]	116.2
C-O	O=C[C]=CC(=O)Cc1ccc([N+](=O)[O-])cc1 + [OH]	119.7

**O=CCC(=O)C=C(O)B(O)O**

bond	radicals formed	enthalpy of homolysis (kcal/mol)
C-C	[CH]=O + [CH2]C(=O)C=C(O)B(O)O	75.4
C-C	[CH2]C=O + O=[C]C=C(O)B(O)O	78.9
C-H	O=C[CH]C(=O)C=C(O)B(O)O + [H]	89.2
C-H	O=[C]CC(=O)C=C(O)B(O)O + [H]	89.7
O-H	[O]C(=CC(=O)CC=O)B(O)O + [H]	96.4
C-C	O=[C]CC=O + [CH]=C(O)B(O)O	106.2
C-O	O=CCC(=O)C=[C]B(O)O + [OH]	111.8
C-H	O=CCC(=O)[C]=C(O)B(O)O + [H]	114.1
O-H	[O]B(O)C(O)=CC(=O)CC=O + [H]	118.4
B-O	O=CCC(=O)C=C(O)[B]O + [OH]	152.4

**O=CCC(=O)C=C(O)[SiH3]**

bond	radicals formed	enthalpy of homolysis (kcal/mol)
C-C	[CH]=O + [CH2]C(=O)C=C(O)[SiH3]	75.6
C-C	[CH2]C=O + O=[C]C=C(O)[SiH3]	78.9
C-H	O=C[CH]C(=O)C=C(O)[SiH3] + [H]	89.2
C-H	O=[C]CC(=O)C=C(O)[SiH3] + [H]	89.7
Si-H	O=CCC(=O)C=C(O)[SiH2] + [H]	90.4
O-H	[O]C([SiH3])=CC(=O)CC=O + [H]	95.8
C-C	O=[C]CC=O + [CH]=C(O)[SiH3]	104.6
C-O	O=CCC(=O)C=[C][SiH3] + [OH]	111.3
C-H	O=CCC(=O)[C]=C(O)[SiH3] + [H]	115.4